# Computed bonds broken and formed (gas phase, 298.15 K, bond dissociation enthalpies in kJ/mol, ±3 kJ/mol)

CCCC=Cc1cccc(C(=O)O)c1 + CCl (chloromethane) -> CCC (propane) + O=C(O)c1cccc(C=CCCl)c1; broken C-C in CCCC=Cc1cccc(C(=O)O)c1 293, C-Cl in CCl (chloromethane) 350; formed C-C in CCC (propane) 372, C-Cl in O=C(O)c1cccc(C=CCCl)c1 272; ΔH 643 - 644 = -1 kJ/mol

CCCC=Cc1cccc(C(=O)OC)c1 + BrBr (bromine) -> CCCC=CBr + COC(=O)c1cccc(Br)c1; broken C-C in CCCC=Cc1cccc(C(=O)OC)c1 490, Br-Br in BrBr (bromine) 192; formed C-Br in CCCC=CBr 339, C-Br in COC(=O)c1cccc(Br)c1 343; ΔH 682 - 682 = 0 kJ/mol

CCCC=Cc1cccc(C(C)C)c1 + BrBr (bromine) -> CCCC=Cc1cccc(Br)c1 + CC(C)Br; broken C-C in CCCC=Cc1cccc(C(C)C)c1 421, Br-Br in BrBr (bromine) 192; formed C-Br in CCCC=Cc1cccc(Br)c1 344, C-Br in CC(C)Br 298; ΔH 613 - 642 = -29 kJ/mol

CCCC=Cc1cccc(C(F)(F)F)c1 + OO (hydrogen peroxide) -> CC(O)CC=Cc1cccc(C(F)(F)F)c1 + O (water); broken C-H in CCCC=Cc1cccc(C(F)(F)F)c1 414, O-O in OO (hydrogen peroxide) 210; formed C-O in CC(O)CC=Cc1cccc(C(F)(F)F)c1 406, H-O in O (water) 496; ΔH 624 - 902 = -278 kJ/mol